**Reaction energies (calculated, isolated molecules, 298.15 K, ±0.6 kcal/mol)**

{"reaction": "C#Cc1c[nH]c(F)n1 + O[N+](=O)[O-] ⇌ C#Cc1nc(F)[nH]c1[N+](=O)[O-] + O", "delta_h_kcal_per_mol": -25.1}
{"reaction": "C#Cc1c[nH]c(F)n1 + [H][H] ⇌ C=Cc1c[nH]c(F)n1", "delta_h_kcal_per_mol": -44.0}
{"reaction": "C#Cc1c[nH]c(F)n1 + C ⇌ C#C + Cc1c[nH]c(F)n1", "delta_h_kcal_per_mol": 5.4}
{"reaction": "C#Cc1c[nH]c(F)n1 + ClCl ⇌ C#Cc1nc(F)[nH]c1Cl + Cl", "delta_h_kcal_per_mol": -25.1}